# Computed enthalpies of isomers (gas phase, 298.15 K)

## C7H16O2Si2 (±0.2 kcal/mol)

| isomer | ΔH relative to the lowest isomer listed (kcal/mol) |
| --- | --- |
| C[Si](C)(C)/C(O)=C\C(=O)C[SiH3] | 7.6 |
| C[Si](C)(C)/C(O)=C/C(=O)C[SiH3] | 0.0 |

## C8H17N2PSi (±0.5 kcal/mol)

| isomer | ΔH relative to the lowest isomer listed (kcal/mol) |
| --- | --- |
| CP(C)c1cc([Si](C)(C)C)[nH]n1 | 5.2 |
| C[P@](C[Si](C)(C)C)n1cccn1 | 0.0 |

## C11H14N6O3S (±0.3 kcal/mol)

| isomer | ΔH relative to the lowest isomer listed (kcal/mol) |
| --- | --- |
| N#Cc1cncnc1NS(=O)(=O)[C@H]1CNCC[C@H]1C(N)=O | 3.6 |
| N#Cc1cncnc1NS(=O)(=O)[C@H]1CNCC[C@@H]1C(N)=O | 0.0 |

## C10H21ClN2O (±0.2 kcal/mol)

| isomer | ΔH relative to the lowest isomer listed (kcal/mol) |
| --- | --- |
| CC[C@H]1CN[C@@H](CN(C)C)[C@H](O)[C@H]1Cl | 3.7 |
| CC[C@H]1CN[C@H](CN(C)C)[C@@H](O)[C@H]1Cl | 1.1 |
| CC[C@H]1CN[C@H](CN(C)C)[C@@H](O)[C@@H]1Cl | 0.6 |
| CC[C@H]1CN[C@H](CN(C)C)[C@H](O)[C@H]1Cl | 0.0 |

## C5H7FO (±0.17 kcal/mol)

| isomer | ΔH relative to the lowest isomer listed (kcal/mol) |
| --- | --- |
| C/C=C\C(=O)CF | 2.2 |
| C/C=C/C(=O)CF | 0.0 |

## C6H11NO2 (±0.19 kcal/mol)

| isomer | ΔH relative to the lowest isomer listed (kcal/mol) |
| --- | --- |
| C/N=C(\CO)CC(C)=O | 0.5 |
| C/N=C(/CO)CC(C)=O | 0.0 |

## C13H11F3N2O5 (±1 kcal/mol)

| isomer | ΔH relative to the lowest isomer listed (kcal/mol) |
| --- | --- |
| O=C(O)[C@H](/C=N\O)[C@@H](O)Cc1ccc2nocc2c1C(F)(F)F | 62.6 |
| O=C(O)c1cc(NOCCO)c2cccc(OC(F)(F)F)c2n1 | 30.4 |
| COc1cc(OC(F)(F)F)c(C(C)=O)c(C#N)c1CNC(=O)O | 0.0 |

## C8H12FNO2 (±0.2 kcal/mol)

| isomer | ΔH relative to the lowest isomer listed (kcal/mol) |
| --- | --- |
| CC(C)[C@H]1C(=O)NC(=O)[C@H]1CF | 2.9 |
| CC(C)[C@H]1C(=O)NC(=O)[C@@H]1CF | 0.0 |